## Conformers (calculated, isolated molecules, atoms numbered as in the SMILES, hydrogens last, from a machine-learned potential, ±0.4 kJ/mol)

### CC[C@@H]1CCC[C@H](C(C)(C)C)N1

conformer	shape	relative energy (kJ/mol)
1	C1-C2-C3-C4 -178°; C6-C7-C8-C9 -59°; C2 on C3 equatorial; C8 on C7 equatorial	0.0
2	C1-C2-C3-C4 -64°; C6-C7-C8-C9 58°; C2 on C3 equatorial; C8 on C7 equatorial	1.6
3	C1-C2-C3-C4 -171°; C6-C7-C8-C9 171°; C2 on C3 equatorial; C8 on C7 equatorial	3.7
4	C1-C2-C3-C4 -61°; C6-C7-C8-C9 57°; C2 on C3 equatorial; C8 on C7 equatorial	5.8
5	C1-C2-C3-C4 67°; C6-C7-C8-C9 170°; C2 on C3 equatorial; C8 on C7 equatorial	7.7

### CC[C@@H]1CCC[C@H](C(F)(F)F)N1

conformer	shape	relative energy (kJ/mol)
1	C1-C2-C3-C4 -176°; C6-C7-C8-F9 64°; C2 on C3 equatorial; C8 on C7 equatorial	0.0
2	C1-C2-C3-C4 -64°; C6-C7-C8-F9 -177°; C2 on C3 equatorial; C8 on C7 equatorial	1.1
3	C1-C2-C3-C4 60°; C6-C7-C8-F9 65°; C2 on C3 equatorial; C8 on C7 equatorial	3.4
4	C1-C2-C3-C4 -62°; C6-C7-C8-F9 -67°; C2 on C3 equatorial; C8 on C7 equatorial	6.2
5	C1-C2-C3-C4 65°; C6-C7-C8-F9 173°; C2 on C3 equatorial; C8 on C7 equatorial	8.7